# Molecules in contact (computed, isolated molecules, best geometry found, against the relaxed molecules far apart, from a machine-learned potential, ±0.1 kcal/mol)

| pair | binding energy (kcal/mol) | closest contact |
| --- | --- | --- |
| OCCCCF with Clc1ccccc1 (chlorobenzene) | 3.9 | H···H 2.83 Å |
| CCC(=O)C=O with Clc1ccccc1 (chlorobenzene) | 4.0 | H···C 3.02 Å |
| NCCC(=O)S with c1ccccc1 (benzene) | 3.8 | H···H 2.65 Å |
| C=C(S)C1CC1 with N#Cc1ccccc1 (benzonitrile) | 5.0 | H···C 2.75 Å |